Electron affinities of radicals, calculated (isolated molecules, 298.15 K, from a machine-learned potential, ±0.5 kcal/mol)

radical	anion	electron affinity (kcal/mol)
C#Cc1cnc(NC([CH2])=O)nc1	C#Cc1cnc(NC([CH2-])=O)nc1	49.7
C#Cc1cnc(OC([CH2])=O)nc1	C#Cc1cnc(OC([CH2-])=O)nc1	55.6
C#Cc1cnc(S([CH2])(=O)=O)nc1	C#Cc1cnc(S([CH2-])(=O)=O)nc1	60.0
C#Cc1ncc(C([CH2])=O)cn1	C#Cc1ncc(C([CH2-])=O)cn1	60.3
C#Cc1cnc([N]C(C)=O)nc1	C#Cc1cnc([N-]C(C)=O)nc1	73.2
[C]#Cc1ncc(C(C)(C)C)cn1	[C-]#Cc1ncc(C(C)(C)C)cn1	78.7
[C]#Cc1ncc(C(C)C)cn1	[C-]#Cc1ncc(C(C)C)cn1	78.8
C#Cc1cnc([O])nc1	C#Cc1cnc([O-])nc1	79.4
[C]#Cc1cnc(OC)nc1	[C-]#Cc1cnc(OC)nc1	79.6
[C]#Cc1cnc(O)nc1	[C-]#Cc1cnc(O)nc1	81.3
[C]#Cc1cncnc1	[C-]#Cc1cncnc1	84.2
[C]#Cc1cnc(NC(C)=O)nc1	[C-]#Cc1cnc(NC(C)=O)nc1	84.8
[C]#Cc1ncc(Br)cn1	[C-]#Cc1ncc(Br)cn1	85.2
[C]#Cc1cnc(OC(C)=O)nc1	[C-]#Cc1cnc(OC(C)=O)nc1	86.4
[C]#Cc1ncc(C(C)=O)cn1	[C-]#Cc1ncc(C(C)=O)cn1	87.9
[C]#Cc1ncc(C(=O)O)cn1	[C-]#Cc1ncc(C(=O)O)cn1	88.5
C#Cc1ncc(C([O])=O)cn1	C#Cc1ncc(C(=O)[O-])cn1	97.2
[C]#Cc1cnc([N+](=O)[O-])nc1	[C-]#Cc1cnc([N+](=O)[O-])nc1	98.1